# Conformers (calculated, isolated molecules, atoms numbered as in the SMILES, hydrogens last, machine-learned potential, ±0.1 kcal/mol)

## CO[C@H]1CS[C@]2(N(C)C)NCCCC[C@H]12

conformer: shape | ΔE (kcal/mol)
1: C1-O2-C3-C4 70°; S5-C6-N7-C8 67° | 0.00
2: C1-O2-C3-C4 73°; S5-C6-N7-C8 73° | 1.30
3: C1-O2-C3-C4 -67°; S5-C6-N7-C8 69° | 2.33
4: C1-O2-C3-C4 73°; S5-C6-N7-C8 -58° | 2.95
5: C1-O2-C3-C4 161°; S5-C6-N7-C8 -58° | 3.09

## CO[C@H]1CS[C@]2(N(C)C)NCCCC[C@@H]12

1: C1-O2-C3-C4 78°; S5-C6-N7-C8 -61° | 0.00
2: C1-O2-C3-C4 80°; S5-C6-N7-C8 62° | 0.26
3: C1-O2-C3-C4 129°; S5-C6-N7-C8 -63° | 1.95
4: C1-O2-C3-C4 79°; S5-C6-N7-C8 -63° | 2.50
5: C1-O2-C3-C4 72°; S5-C6-N7-C8 162° | 5.14